## Calculated tautomers (isolated molecules, 298.15 K, machine-learned potential, ±1.5 kJ/mol)

tautomer A: tautomer B; ΔH (A to B) (kJ/mol); ΔG (A to B) (kJ/mol)
NCCC(O)CC=O: NCCC(O)C=CO; 40.7; 41.1